Calculated bond dissociation enthalpy by substituent (gas phase, 298.15 K, from a machine-learned potential, ±2 kJ/mol)

{"substituent": "dimethylphosphino", "molecule": "CP(C)C(O)COP(=O)(O)O", "product": "CP(C)C(O)[CH]OP(=O)(O)O + [H]", "bond_dissociation_enthalpy_kj_per_mol": 412.4}
{"substituent": "acetoxy", "molecule": "CC(=O)OC(O)COP(=O)(O)O", "product": "CC(=O)OC(O)[CH]OP(=O)(O)O + [H]", "bond_dissociation_enthalpy_kj_per_mol": 423.1}
{"substituent": "fluoro", "molecule": "O=P(O)(O)OCC(O)F", "product": "O=P(O)(O)O[CH]C(O)F + [H]", "bond_dissociation_enthalpy_kj_per_mol": 410.2}
{"substituent": "phenoxy", "molecule": "O=P(O)(O)OCC(O)Oc1ccccc1", "product": "O=P(O)(O)O[CH]C(O)Oc1ccccc1 + [H]", "bond_dissociation_enthalpy_kj_per_mol": 413.8}
{"substituent": "methoxycarbonyl", "molecule": "COC(=O)C(O)COP(=O)(O)O", "product": "COC(=O)C(O)[CH]OP(=O)(O)O + [H]", "bond_dissociation_enthalpy_kj_per_mol": 410.7}
{"substituent": "methoxy", "molecule": "COC(O)COP(=O)(O)O", "product": "COC(O)[CH]OP(=O)(O)O + [H]", "bond_dissociation_enthalpy_kj_per_mol": 411.0}
{"substituent": "2-hydroxyethyl", "molecule": "O=P(O)(O)OCC(O)CCO", "product": "O=P(O)(O)O[CH]C(O)CCO + [H]", "bond_dissociation_enthalpy_kj_per_mol": 416.5}
{"substituent": "4-methylphenyl", "molecule": "Cc1ccc(C(O)COP(=O)(O)O)cc1", "product": "Cc1ccc(C(O)[CH]OP(=O)(O)O)cc1 + [H]", "bond_dissociation_enthalpy_kj_per_mol": 419.8}
{"substituent": "chloro", "molecule": "O=P(O)(O)OCC(O)Cl", "product": "O=P(O)(O)O[CH]C(O)Cl + [H]", "bond_dissociation_enthalpy_kj_per_mol": 407.9}
{"substituent": "propynyl", "molecule": "CC#CC(O)COP(=O)(O)O", "product": "CC#CC(O)[CH]OP(=O)(O)O + [H]", "bond_dissociation_enthalpy_kj_per_mol": 422.2}
{"substituent": "dimethylamino", "molecule": "CN(C)C(O)COP(=O)(O)O", "product": "CN(C)C(O)[CH]OP(=O)(O)O + [H]", "bond_dissociation_enthalpy_kj_per_mol": 408.5}
{"substituent": "4-cyanophenyl", "molecule": "N#Cc1ccc(C(O)COP(=O)(O)O)cc1", "product": "N#Cc1ccc(C(O)[CH]OP(=O)(O)O)cc1 + [H]", "bond_dissociation_enthalpy_kj_per_mol": 419.2}
{"substituent": "4-(trifluoromethyl)phenyl", "molecule": "O=P(O)(O)OCC(O)c1ccc(C(F)(F)F)cc1", "product": "O=P(O)(O)O[CH]C(O)c1ccc(C(F)(F)F)cc1 + [H]", "bond_dissociation_enthalpy_kj_per_mol": 416.1}
{"substituent": "methylthio", "molecule": "CSC(O)COP(=O)(O)O", "product": "CSC(O)[CH]OP(=O)(O)O + [H]", "bond_dissociation_enthalpy_kj_per_mol": 415.4}
{"substituent": "ethyl", "molecule": "CCC(O)COP(=O)(O)O", "product": "CCC(O)[CH]OP(=O)(O)O + [H]", "bond_dissociation_enthalpy_kj_per_mol": 420.3}
{"substituent": "trimethylsilyl", "molecule": "C[Si](C)(C)C(O)COP(=O)(O)O", "product": "C[Si](C)(C)C(O)[CH]OP(=O)(O)O + [H]", "bond_dissociation_enthalpy_kj_per_mol": 408.1}
{"substituent": "trifluoromethyl", "molecule": "O=P(O)(O)OCC(O)C(F)(F)F", "product": "O=P(O)(O)O[CH]C(O)C(F)(F)F + [H]", "bond_dissociation_enthalpy_kj_per_mol": 419.2}
{"substituent": "nitro", "molecule": "O=[N+]([O-])C(O)COP(=O)(O)O", "product": "O=[N+]([O-])C(O)[CH]OP(=O)(O)O + [H]", "bond_dissociation_enthalpy_kj_per_mol": 417.9}
{"substituent": "4-pyridyl", "molecule": "O=P(O)(O)OCC(O)c1ccncc1", "product": "O=P(O)(O)O[CH]C(O)c1ccncc1 + [H]", "bond_dissociation_enthalpy_kj_per_mol": 418.5}
{"substituent": "carbamoyl", "molecule": "NC(=O)C(O)COP(=O)(O)O", "product": "NC(=O)C(O)[CH]OP(=O)(O)O + [H]", "bond_dissociation_enthalpy_kj_per_mol": 413.5}
{"substituent": "isopropenyl", "molecule": "C=C(C)C(O)COP(=O)(O)O", "product": "C=C(C)C(O)[CH]OP(=O)(O)O + [H]", "bond_dissociation_enthalpy_kj_per_mol": 416.7}
{"substituent": "amino", "molecule": "NC(O)COP(=O)(O)O", "product": "NC(O)[CH]OP(=O)(O)O + [H]", "bond_dissociation_enthalpy_kj_per_mol": 411.3}
{"substituent": "cyclobutyl", "molecule": "O=P(O)(O)OCC(O)C1CCC1", "product": "O=P(O)(O)O[CH]C(O)C1CCC1 + [H]", "bond_dissociation_enthalpy_kj_per_mol": 417.6}
{"substituent": "tert-butyl", "molecule": "CC(C)(C)C(O)COP(=O)(O)O", "product": "CC(C)(C)C(O)[CH]OP(=O)(O)O + [H]", "bond_dissociation_enthalpy_kj_per_mol": 413.3}
{"substituent": "ethynyl", "molecule": "C#CC(O)COP(=O)(O)O", "product": "C#CC(O)[CH]OP(=O)(O)O + [H]", "bond_dissociation_enthalpy_kj_per_mol": 422.2}
{"substituent": "bromo", "molecule": "O=P(O)(O)OCC(O)Br", "product": "O=P(O)(O)O[CH]C(O)Br + [H]", "bond_dissociation_enthalpy_kj_per_mol": 414.9}
{"substituent": "acetyl", "molecule": "CC(=O)C(O)COP(=O)(O)O", "product": "CC(=O)C(O)[CH]OP(=O)(O)O + [H]", "bond_dissociation_enthalpy_kj_per_mol": 417.8}
{"substituent": "carboxy", "molecule": "O=C(O)C(O)COP(=O)(O)O", "product": "O=C(O)C(O)[CH]OP(=O)(O)O + [H]", "bond_dissociation_enthalpy_kj_per_mol": 415.5}
{"substituent": "trifluoromethoxy", "molecule": "O=P(O)(O)OCC(O)OC(F)(F)F", "product": "O=P(O)(O)O[CH]C(O)OC(F)(F)F + [H]", "bond_dissociation_enthalpy_kj_per_mol": 417.5}
{"substituent": "isopropyl", "molecule": "CC(C)C(O)COP(=O)(O)O", "product": "CC(C)C(O)[CH]OP(=O)(O)O + [H]", "bond_dissociation_enthalpy_kj_per_mol": 419.5}
{"substituent": "benzyl", "molecule": "O=P(O)(O)OCC(O)Cc1ccccc1", "product": "O=P(O)(O)O[CH]C(O)Cc1ccccc1 + [H]", "bond_dissociation_enthalpy_kj_per_mol": 414.1}
{"substituent": "phenyl", "molecule": "O=P(O)(O)OCC(O)c1ccccc1", "product": "O=P(O)(O)O[CH]C(O)c1ccccc1 + [H]", "bond_dissociation_enthalpy_kj_per_mol": 415.8}
{"substituent": "silyl", "molecule": "O=P(O)(O)OCC(O)[SiH3]", "product": "O=P(O)(O)O[CH]C(O)[SiH3] + [H]", "bond_dissociation_enthalpy_kj_per_mol": 415.8}
{"substituent": "carboxymethyl", "molecule": "O=C(O)CC(O)COP(=O)(O)O", "product": "O=C(O)CC(O)[CH]OP(=O)(O)O + [H]", "bond_dissociation_enthalpy_kj_per_mol": 419.2}
{"substituent": "cyano", "molecule": "N#CC(O)COP(=O)(O)O", "product": "N#CC(O)[CH]OP(=O)(O)O + [H]", "bond_dissociation_enthalpy_kj_per_mol": 414.2}
{"substituent": "hydroxy", "molecule": "O=P(O)(O)OCC(O)O", "product": "O=P(O)(O)O[CH]C(O)O + [H]", "bond_dissociation_enthalpy_kj_per_mol": 411.7}
{"substituent": "4-chlorophenyl", "molecule": "O=P(O)(O)OCC(O)c1ccc(Cl)cc1", "product": "O=P(O)(O)O[CH]C(O)c1ccc(Cl)cc1 + [H]", "bond_dissociation_enthalpy_kj_per_mol": 412.0}
{"substituent": "4-fluorophenyl", "molecule": "O=P(O)(O)OCC(O)c1ccc(F)cc1", "product": "O=P(O)(O)O[CH]C(O)c1ccc(F)cc1 + [H]", "bond_dissociation_enthalpy_kj_per_mol": 416.6}
{"substituent": "2-furyl", "molecule": "O=P(O)(O)OCC(O)c1ccco1", "product": "O=P(O)(O)O[CH]C(O)c1ccco1 + [H]", "bond_dissociation_enthalpy_kj_per_mol": 420.9}
{"substituent": "2-oxopropyl", "molecule": "CC(=O)CC(O)COP(=O)(O)O", "product": "CC(=O)CC(O)[CH]OP(=O)(O)O + [H]", "bond_dissociation_enthalpy_kj_per_mol": 414.6}

{"substituent": "4-cyanophenyl", "molecule": "N#Cc1ccc(COC(=S)CB(O)O)cc1", "product": "[CH2]c1ccc(C#N)cc1 + [O]C(=S)CB(O)O", "bond_dissociation_enthalpy_kj_per_mol": 206.5}
{"substituent": "formyl", "molecule": "O=CCOC(=S)CB(O)O", "product": "[CH2]C=O + [O]C(=S)CB(O)O", "bond_dissociation_enthalpy_kj_per_mol": 235.6}
{"substituent": "methylthio", "molecule": "CSCOC(=S)CB(O)O", "product": "[CH2]SC + [O]C(=S)CB(O)O", "bond_dissociation_enthalpy_kj_per_mol": 233.3}
{"substituent": "chloro", "molecule": "OB(O)CC(=S)OCCl", "product": "[O]C(=S)CB(O)O + [CH2]Cl", "bond_dissociation_enthalpy_kj_per_mol": 249.4}
{"substituent": "cyclobutyl", "molecule": "OB(O)CC(=S)OCC1CCC1", "product": "[O]C(=S)CB(O)O + [CH2]C1CCC1", "bond_dissociation_enthalpy_kj_per_mol": 267.3}
{"substituent": "H", "molecule": "COC(=S)CB(O)O", "product": "[CH3] + [O]C(=S)CB(O)O", "bond_dissociation_enthalpy_kj_per_mol": 261.1}

{"substituent": "methylthio", "molecule": "CSc1ccc(Cl)cc1", "product": "CSc1c[c]c(Cl)cc1 + [H]", "bond_dissociation_enthalpy_kj_per_mol": 478.0}
{"substituent": "carbamoyl", "molecule": "NC(=O)c1ccc(Cl)cc1", "product": "NC(=O)c1c[c]c(Cl)cc1 + [H]", "bond_dissociation_enthalpy_kj_per_mol": 479.7}
{"substituent": "carboxy", "molecule": "O=C(O)c1ccc(Cl)cc1", "product": "O=C(O)c1c[c]c(Cl)cc1 + [H]", "bond_dissociation_enthalpy_kj_per_mol": 480.5}
{"substituent": "aminomethyl", "molecule": "NCc1ccc(Cl)cc1", "product": "NCc1c[c]c(Cl)cc1 + [H]", "bond_dissociation_enthalpy_kj_per_mol": 478.3}
{"substituent": "amino", "molecule": "Nc1ccc(Cl)cc1", "product": "Nc1c[c]c(Cl)cc1 + [H]", "bond_dissociation_enthalpy_kj_per_mol": 478.0}
{"substituent": "2-furyl", "molecule": "2-(4-chlorophenyl)furan, Clc1ccc(-c2ccco2)cc1", "product": "Clc1[c]cc(-c2ccco2)cc1 + [H]", "bond_dissociation_enthalpy_kj_per_mol": 479.1}
{"substituent": "phenyl", "molecule": "(4-chlorophenyl)benzene, Clc1ccc(-c2ccccc2)cc1", "product": "Clc1[c]cc(-c2ccccc2)cc1 + [H]", "bond_dissociation_enthalpy_kj_per_mol": 478.5}
{"substituent": "methoxy", "molecule": "COc1ccc(Cl)cc1", "product": "COc1c[c]c(Cl)cc1 + [H]", "bond_dissociation_enthalpy_kj_per_mol": 477.7}
{"substituent": "trifluoromethyl", "molecule": "FC(F)(F)c1ccc(Cl)cc1", "product": "FC(F)(F)c1c[c]c(Cl)cc1 + [H]", "bond_dissociation_enthalpy_kj_per_mol": 481.6}
{"substituent": "ethynyl", "molecule": "(4-chlorophenyl)acetylene, C#Cc1ccc(Cl)cc1", "product": "C#Cc1c[c]c(Cl)cc1 + [H]", "bond_dissociation_enthalpy_kj_per_mol": 479.8}
{"substituent": "nitro", "molecule": "O=[N+]([O-])c1ccc(Cl)cc1", "product": "O=[N+]([O-])c1c[c]c(Cl)cc1 + [H]", "bond_dissociation_enthalpy_kj_per_mol": 482.3}
{"substituent": "isopropyl", "molecule": "CC(C)c1ccc(Cl)cc1", "product": "CC(C)c1c[c]c(Cl)cc1 + [H]", "bond_dissociation_enthalpy_kj_per_mol": 477.6}
{"substituent": "dimethylamino", "molecule": "CN(C)c1ccc(Cl)cc1", "product": "CN(C)c1c[c]c(Cl)cc1 + [H]", "bond_dissociation_enthalpy_kj_per_mol": 476.7}
{"substituent": "ethyl", "molecule": "CCc1ccc(Cl)cc1", "product": "CCc1c[c]c(Cl)cc1 + [H]", "bond_dissociation_enthalpy_kj_per_mol": 478.0}
{"substituent": "benzyl", "molecule": "Clc1ccc(Cc2ccccc2)cc1", "product": "Clc1[c]cc(Cc2ccccc2)cc1 + [H]", "bond_dissociation_enthalpy_kj_per_mol": 478.3}
{"substituent": "hydroxy", "molecule": "Oc1ccc(Cl)cc1", "product": "Oc1c[c]c(Cl)cc1 + [H]", "bond_dissociation_enthalpy_kj_per_mol": 478.9}
{"substituent": "H", "molecule": "chlorobenzene, Clc1ccccc1", "product": "Clc1[c]cccc1 + [H]", "bond_dissociation_enthalpy_kj_per_mol": 478.9}
{"substituent": "vinyl", "molecule": "C=Cc1ccc(Cl)cc1", "product": "C=Cc1c[c]c(Cl)cc1 + [H]", "bond_dissociation_enthalpy_kj_per_mol": 478.5}
{"substituent": "phosphonooxy", "molecule": "O=P(O)(O)Oc1ccc(Cl)cc1", "product": "O=P(O)(O)Oc1c[c]c(Cl)cc1 + [H]", "bond_dissociation_enthalpy_kj_per_mol": 479.8}
{"substituent": "formyl", "molecule": "O=Cc1ccc(Cl)cc1", "product": "O=Cc1c[c]c(Cl)cc1 + [H]", "bond_dissociation_enthalpy_kj_per_mol": 479.6}
{"substituent": "methoxycarbonyl", "molecule": "COC(=O)c1ccc(Cl)cc1", "product": "COC(=O)c1c[c]c(Cl)cc1 + [H]", "bond_dissociation_enthalpy_kj_per_mol": 480.0}
{"substituent": "cyclopropyl", "molecule": "(4-chlorophenyl)cyclopropane, Clc1ccc(C2CC2)cc1", "product": "Clc1[c]cc(C2CC2)cc1 + [H]", "bond_dissociation_enthalpy_kj_per_mol": 477.9}
{"substituent": "methyl", "molecule": "Cc1ccc(Cl)cc1", "product": "Cc1c[c]c(Cl)cc1 + [H]", "bond_dissociation_enthalpy_kj_per_mol": 478.1}
{"substituent": "chloro", "molecule": "Clc1ccc(Cl)cc1", "product": "Clc1[c]cc(Cl)cc1 + [H]", "bond_dissociation_enthalpy_kj_per_mol": 479.8}
{"substituent": "2-thienyl", "molecule": "2-(4-chlorophenyl)thiophene, Clc1ccc(-c2cccs2)cc1", "product": "Clc1[c]cc(-c2cccs2)cc1 + [H]", "bond_dissociation_enthalpy_kj_per_mol": 477.5}
{"substituent": "mercapto", "molecule": "Sc1ccc(Cl)cc1", "product": "Sc1c[c]c(Cl)cc1 + [H]", "bond_dissociation_enthalpy_kj_per_mol": 478.7}
{"substituent": "tert-butyl", "molecule": "CC(C)(C)c1ccc(Cl)cc1", "product": "CC(C)(C)c1c[c]c(Cl)cc1 + [H]", "bond_dissociation_enthalpy_kj_per_mol": 477.4}
{"substituent": "acetyl", "molecule": "CC(=O)c1ccc(Cl)cc1", "product": "CC(=O)c1c[c]c(Cl)cc1 + [H]", "bond_dissociation_enthalpy_kj_per_mol": 479.0}
{"substituent": "dihydroxyboryl", "molecule": "OB(O)c1ccc(Cl)cc1", "product": "OB(O)c1c[c]c(Cl)cc1 + [H]", "bond_dissociation_enthalpy_kj_per_mol": 477.9}
{"substituent": "allyl", "molecule": "C=CCc1ccc(Cl)cc1", "product": "C=CCc1c[c]c(Cl)cc1 + [H]", "bond_dissociation_enthalpy_kj_per_mol": 478.4}
{"substituent": "acetoxy", "molecule": "CC(=O)Oc1ccc(Cl)cc1", "product": "CC(=O)Oc1c[c]c(Cl)cc1 + [H]", "bond_dissociation_enthalpy_kj_per_mol": 479.9}
{"substituent": "acetamido", "molecule": "CC(=O)Nc1ccc(Cl)cc1", "product": "CC(=O)Nc1c[c]c(Cl)cc1 + [H]", "bond_dissociation_enthalpy_kj_per_mol": 478.3}
{"substituent": "hydroxymethyl", "molecule": "OCc1ccc(Cl)cc1", "product": "OCc1c[c]c(Cl)cc1 + [H]", "bond_dissociation_enthalpy_kj_per_mol": 478.0}
{"substituent": "bromo", "molecule": "Clc1ccc(Br)cc1", "product": "Clc1[c]cc(Br)cc1 + [H]", "bond_dissociation_enthalpy_kj_per_mol": 479.5}
{"substituent": "cyano", "molecule": "N#Cc1ccc(Cl)cc1", "product": "N#Cc1c[c]c(Cl)cc1 + [H]", "bond_dissociation_enthalpy_kj_per_mol": 481.9}
{"substituent": "methylsulfonyl", "molecule": "CS(=O)(=O)c1ccc(Cl)cc1", "product": "CS(=O)(=O)c1c[c]c(Cl)cc1 + [H]", "bond_dissociation_enthalpy_kj_per_mol": 481.1}
{"substituent": "fluoro", "molecule": "Fc1ccc(Cl)cc1", "product": "Fc1c[c]c(Cl)cc1 + [H]", "bond_dissociation_enthalpy_kj_per_mol": 480.1}